Conformers (calculated, isolated molecules, atoms numbered as in the SMILES, hydrogens last, from a machine-learned potential, ±0.1 kcal/mol)

Nc1cc(C=O)cc(C(=O)Nc2cc3c(cn2)CCSC3)c1:

| conformer | shape | relative energy (kcal/mol) |
| --- | --- | --- |
| 1 | H23-N1-C2-C3 -158°; C3-C4-C5-O6 1°; C7-C8-C9-O10 -157°; C8-C9-N11-C12 180°; C9-N11-C12-C13 4° | 0.00 |
| 2 | H23-N1-C2-C3 -158°; C3-C4-C5-O6 0°; C7-C8-C9-O10 157°; C8-C9-N11-C12 180°; C9-N11-C12-C13 -5° | 0.44 |
| 3 | H23-N1-C2-C3 23°; C3-C4-C5-O6 -1°; C7-C8-C9-O10 25°; C8-C9-N11-C12 -178°; C9-N11-C12-C13 5° | 0.45 |
| 4 | H23-N1-C2-C3 27°; C3-C4-C5-O6 -180°; C7-C8-C9-O10 -158°; C8-C9-N11-C12 -180°; C9-N11-C12-C13 6° | 0.67 |
| 5 | H23-N1-C2-C3 -156°; C3-C4-C5-O6 -1°; C7-C8-C9-O10 26°; C8-C9-N11-C12 179°; C9-N11-C12-C13 7° | 0.91 |

FC(F)c1cc(C2CCC2)no1:

| conformer | shape | relative energy (kcal/mol) |
| --- | --- | --- |
| 1 | F1-C2-C4-C5 -13°; C5-C6-C7-C8 178° | 0.00 |
| 2 | F1-C2-C4-C5 -12°; C5-C6-C7-C8 71° | 0.03 |
| 3 | F1-C2-C4-C5 59°; C5-C6-C7-C8 -52° | 0.10 |
| 4 | F1-C2-C4-C5 59°; C5-C6-C7-C8 127° | 0.84 |
| 5 | F1-C2-C4-C5 59°; C5-C6-C7-C8 -170° | 1.06 |

C=CC[C@@H](O)[C@H](O)CC#N:

| conformer | shape | relative energy (kcal/mol) |
| --- | --- | --- |
| 1 | C1-C2-C3-C4 -105°; C2-C3-C4-O5 60°; C3-C4-O5-H17 -42°; C3-C4-C6-O7 -65°; C4-C6-O7-H19 -43°; hydrogen bond O7-H···O5 2.18 Å | 0.00 |
| 2 | C1-C2-C3-C4 -106°; C2-C3-C4-O5 59°; C3-C4-O5-H17 -43°; C3-C4-C6-O7 -175°; C4-C6-O7-H19 44°; hydrogen bond O7-H···O5 2.12 Å | 1.50 |
| 3 | C1-C2-C3-C4 123°; C2-C3-C4-O5 61°; C3-C4-O5-H17 70°; C3-C4-C6-O7 -66°; C4-C6-O7-H19 -178° | 1.99 |
| 4 | C1-C2-C3-C4 106°; C2-C3-C4-O5 56°; C3-C4-O5-H17 -64°; C3-C4-C6-O7 -67°; C4-C6-O7-H19 -44°; hydrogen bond O7-H···O5 2.17 Å | 2.05 |
| 5 | C1-C2-C3-C4 131°; C2-C3-C4-O5 158°; C3-C4-O5-H17 166°; C3-C4-C6-O7 -173°; C4-C6-O7-H19 -72°; hydrogen bond O5-H···O7 2.20 Å | 2.80 |